**Calculated conformers (isolated molecules, atoms numbered as in the SMILES, hydrogens last, ±0.4 kJ/mol)**

O=C(O)[C@H](CF)NC1CC1

| conformer | shape | energy above the lowest (kJ/mol) |
| --- | --- | --- |
| 1 | O1-C2-O3-H11 -1°; O1-C2-C4-C5 114°; C2-C4-C5-F6 -61°; C2-C4-N7-C8 -68°; C4-N7-C8-C9 -153° | 0.0 |
| 2 | O1-C2-O3-H11 178°; O1-C2-C4-C5 -39°; C2-C4-C5-F6 -73°; C2-C4-N7-C8 -152°; C4-N7-C8-C9 85°; hydrogen bond O3-H···N7 1.92 Å | 0.4 |
| 3 | O1-C2-O3-H11 175°; O1-C2-C4-C5 -28°; C2-C4-C5-F6 176°; C2-C4-N7-C8 90°; C4-N7-C8-C9 -151°; hydrogen bond O3-H···N7 1.96 Å | 2.5 |
| 4 | O1-C2-O3-H11 179°; O1-C2-C4-C5 -72°; C2-C4-C5-F6 178°; C2-C4-N7-C8 -90°; C4-N7-C8-C9 -143°; hydrogen bond O3-H···N7 1.92 Å | 4.9 |
| 5 | O1-C2-O3-H11 -1°; O1-C2-C4-C5 111°; C2-C4-C5-F6 -64°; C2-C4-N7-C8 170°; C4-N7-C8-C9 80° | 7.9 |

C[C@H]1CCCC[C@H](O)C1

| conformer | shape | energy above the lowest (kJ/mol) |
| --- | --- | --- |
| 1 | C6-C7-O8-H23 173° | 0.0 |
| 2 | C6-C7-O8-H23 62° | 2.5 |
| 3 | C6-C7-O8-H23 54° | 3.0 |
| 4 | C6-C7-O8-H23 -73° | 6.2 |
| 5 | C6-C7-O8-H23 -64° | 9.6 |

C=C[C@H](O/C=C/C(F)F)Oc1ccccc1

| conformer | shape | energy above the lowest (kJ/mol) |
| --- | --- | --- |
| 1 | C1-C2-C3-O4 132°; C2-C3-O4-C5 -63°; C3-O4-C5-C6 174°; C5-C6-C7-F8 -123°; C2-C3-O10-C11 -163° | 0.0 |
| 2 | C1-C2-C3-O4 -112°; C2-C3-O4-C5 -68°; C3-O4-C5-C6 166°; C5-C6-C7-F8 -121°; C2-C3-O10-C11 -164° | 4.1 |
| 3 | C1-C2-C3-O4 -15°; C2-C3-O4-C5 -69°; C3-O4-C5-C6 180°; C5-C6-C7-F8 -2°; C2-C3-O10-C11 -164° | 5.6 |
| 4 | C1-C2-C3-O4 127°; C2-C3-O4-C5 168°; C3-O4-C5-C6 3°; C5-C6-C7-F8 -4°; C2-C3-O10-C11 -101° | 6.9 |
| 5 | C1-C2-C3-O4 -15°; C2-C3-O4-C5 -71°; C3-O4-C5-C6 0°; C5-C6-C7-F8 -121°; C2-C3-O10-C11 -165° | 7.3 |

O=S(=O)(NC(F)F)[C@]1(Cl)COc2cnncc2C1

| conformer | shape | energy above the lowest (kJ/mol) |
| --- | --- | --- |
| 1 | O1-S2-N4-C5 -153°; S2-N4-C5-F6 -102°; O1-S2-C8-Cl9 -63° | 0.0 |
| 2 | O1-S2-N4-C5 150°; S2-N4-C5-F6 -107°; O1-S2-C8-Cl9 169° | 0.6 |
| 3 | O1-S2-N4-C5 -17°; S2-N4-C5-F6 -133°; O1-S2-C8-Cl9 55° | 0.8 |
| 4 | O1-S2-N4-C5 142°; S2-N4-C5-F6 147°; O1-S2-C8-Cl9 -62° | 6.4 |

Cc1cnnc2c1N(CCc1cc(/C=N/O)cnn1)CN2

| conformer | shape | energy above the lowest (kJ/mol) |
| --- | --- | --- |
| 1 | C7-N8-C9-C10 -62°; N8-C9-C10-C11 70°; C9-C10-C11-C12 -110°; C12-C13-C14-N15 -169°; C14-N15-O16-H32 179° | 0.0 |
| 2 | C7-N8-C9-C10 -65°; N8-C9-C10-C11 67°; C9-C10-C11-C12 -110°; C12-C13-C14-N15 -8°; C14-N15-O16-H32 -177° | 2.3 |
| 3 | C7-N8-C9-C10 115°; N8-C9-C10-C11 56°; C9-C10-C11-C12 -100°; C12-C13-C14-N15 -179°; C14-N15-O16-H32 180° | 17.0 |
| 4 | C7-N8-C9-C10 -63°; N8-C9-C10-C11 178°; C9-C10-C11-C12 -110°; C12-C13-C14-N15 0°; C14-N15-O16-H32 179° | 17.3 |
| 5 | C7-N8-C9-C10 -57°; N8-C9-C10-C11 173°; C9-C10-C11-C12 111°; C12-C13-C14-N15 179°; C14-N15-O16-H32 180° | 20.3 |

Cc1cnnc2c1N(CCc1cc(/C=N\O)cnn1)CN2

| conformer | shape | energy above the lowest (kJ/mol) |
| --- | --- | --- |
| 1 | C7-N8-C9-C10 -63°; N8-C9-C10-C11 69°; C9-C10-C11-C12 -109°; C12-C13-C14-N15 -150°; C14-N15-O16-H32 178° | 0.0 |
| 2 | C7-N8-C9-C10 -86°; N8-C9-C10-C11 72°; C9-C10-C11-C12 -85°; C12-C13-C14-N15 23°; C14-N15-O16-H32 163° | 1.1 |
| 3 | C7-N8-C9-C10 -70°; N8-C9-C10-C11 61°; C9-C10-C11-C12 -95°; C12-C13-C14-N15 -148°; C14-N15-O16-H32 178° | 8.4 |
| 4 | C7-N8-C9-C10 -51°; N8-C9-C10-C11 -58°; C9-C10-C11-C12 98°; C12-C13-C14-N15 172°; C14-N15-O16-H32 -179° | 9.5 |